Bond strengths, calculated (isolated molecules, 298.15 K, machine-learned potential, ±0.5 kcal/mol):

**CC(C)N1CCC(O)CC1=O**

bond	radicals formed	bond dissociation enthalpy (kcal/mol)
C-C	[CH3] + C[CH]N1CCC(O)CC1=O	83.5
C-N	C[CH]C + O=C1CC(O)CC[N]1	91.3
C-O	CC(C)N1CC[CH]CC1=O + [OH]	94.9
C-H	[CH2]C(C)N1CCC(O)CC1=O + [H]	101.3
C-H	C[C](C)N1CCC(O)CC1=O + [H]	96.0
C-H	CC(C)N1[CH]CC(O)CC1=O + [H]	90.7
C-H	CC(C)N1C[CH]C(O)CC1=O + [H]	100.8
C-H	CC(C)N1CC[C](O)CC1=O + [H]	94.9
O-H	CC(C)N1CCC([O])CC1=O + [H]	106.8
C-H	CC(C)N1CCC(O)[CH]C1=O + [H]	95.3

**CSc1ccnc(N(C)C)c1**

bond	radicals formed	bond dissociation enthalpy (kcal/mol)
C-S	[CH3] + CN(C)c1cc([S])ccn1	70.9
C-S	C[S] + CN(C)c1c[c]ccn1	86.7
C-N	CSc1c[c]ncc1 + C[N]C	95.9
C-N	C[N]c1cc(SC)ccn1 + [CH3]	74.1
C-H	[CH2]Sc1ccnc(N(C)C)c1 + [H]	94.4
C-H	CSc1[c]cnc(N(C)C)c1 + [H]	114.3
C-H	CSc1c[c]nc(N(C)C)c1 + [H]	106.4
C-H	[CH2]N(C)c1cc(SC)ccn1 + [H]	90.8
C-H	CSc1[c]c(N(C)C)ncc1 + [H]	110.6

**C#COc1ccccc1**

bond	radicals formed	bond dissociation enthalpy (kcal/mol)
C-O	[C]#C + [O]c1ccccc1	92.8
C-O	C#C[O] + [c]1ccccc1	66.2
C-H	[C]#COc1ccccc1 + [H]	126.3
C-H	C#COc1[c]cccc1 + [H]	114.8
C-H	C#COc1c[c]ccc1 + [H]	112.9
C-H	C#COc1cc[c]cc1 + [H]	113.7

**CNS(=O)(=O)CNC(C)=O**

bond	radicals formed	bond dissociation enthalpy (kcal/mol)
C-N	[CH3] + CC(=O)NCS([NH])(=O)=O	89.7
N-S	C[NH] + CC(=O)NC[S](=O)=O	75.5
C-S	CN[S](=O)=O + [CH2]NC(C)=O	69.2
C-N	[CH2]S(=O)(=O)NC + CC([NH])=O	99.6
C-N	CNS(=O)(=O)C[NH] + C[C]=O	98.9
C-C	CNS(=O)(=O)CN[C]=O + [CH3]	90.2
C-H	[CH2]NS(=O)(=O)CNC(C)=O + [H]	96.4
N-H	C[N]S(=O)(=O)CNC(C)=O + [H]	102.9
C-H	CNS(=O)(=O)[CH]NC(C)=O + [H]	94.3
N-H	CNS(=O)(=O)C[N]C(C)=O + [H]	110.3
C-H	[CH2]C(=O)NCS(=O)(=O)NC + [H]	98.4

**CCN1CCOC(c2ccccc2)C1**

bond	radicals formed	bond dissociation enthalpy (kcal/mol)
C-C	[CH3] + [CH2]N1CCOC(c2ccccc2)C1	82.1
C-N	[CH2]C + c1ccc(C2C[N]CCO2)cc1	80.2
C-C	CCN1C[CH]OCC1 + [c]1ccccc1	101.4
C-H	[CH2]CN1CCOC(c2ccccc2)C1 + [H]	101.1
C-H	C[CH]N1CCOC(c2ccccc2)C1 + [H]	92.6
C-H	CCN1[CH]COC(c2ccccc2)C1 + [H]	93.0
C-H	CCN1C[CH]OC(c2ccccc2)C1 + [H]	97.1
C-H	CCN1CCO[C](c2ccccc2)C1 + [H]	88.8
C-H	CCN1CCOC(c2[c]cccc2)C1 + [H]	112.3
C-H	CCN1CCOC(c2c[c]ccc2)C1 + [H]	112.4
C-H	CCN1CCOC(c2cc[c]cc2)C1 + [H]	112.8
C-H	CCN1[CH]C(c2ccccc2)OCC1 + [H]	93.4

**N#CC[SiH2]c1ccc(F)cc1**

bond	radicals formed	bond dissociation enthalpy (kcal/mol)
C-C	[C]#N + [CH2][SiH2]c1ccc(F)cc1	120.9
C-Si	[CH2]C#N + Fc1ccc([SiH2])cc1	81.8
C-Si	N#CC[SiH2] + Fc1cc[c]cc1	102.7
C-F	N#CC[SiH2]c1cc[c]cc1 + [F]	126.6
C-H	N#C[CH][SiH2]c1ccc(F)cc1 + [H]	93.7
Si-H	N#CC[SiH]c1ccc(F)cc1 + [H]	92.4
C-H	N#CC[SiH2]c1[c]cc(F)cc1 + [H]	111.8
C-H	N#CC[SiH2]c1c[c]c(F)cc1 + [H]	115.2

**CC(C)(C)CC(c1ncon1)c1cccc2c1CCS2**

bond	radicals formed	bond dissociation enthalpy (kcal/mol)
C-C	[CH3] + C[C](C)CC(c1ncon1)c1cccc2c1CCS2	86.1
C-C	C[C](C)C + [CH2]C(c1ncon1)c1cccc2c1CCS2	86.9
C-C	[CH2]C(C)(C)C + [CH](c1ncon1)c1cccc2c1CCS2	72.0
C-C	CC(C)(C)C[CH]c1cccc2c1CCS2 + [c]1ncon1	98.7
C-C	CC(C)(C)C[CH]c1ncon1 + [c]1cccc2c1CCS2	91.1
C-H	[CH2]C(C)(C)CC(c1ncon1)c1cccc2c1CCS2 + [H]	101.7
C-H	CC(C)(C)[CH]C(c1ncon1)c1cccc2c1CCS2 + [H]	98.8
C-H	CC(C)(C)C[C](c1ncon1)c1cccc2c1CCS2 + [H]	84.3
C-H	CC(C)(C)CC(c1n[c]on1)c1cccc2c1CCS2 + [H]	118.5
C-H	CC(C)(C)CC(c1ncon1)c1[c]ccc2c1CCS2 + [H]	112.7
C-H	CC(C)(C)CC(c1ncon1)c1c[c]cc2c1CCS2 + [H]	112.7
C-H	CC(C)(C)CC(c1ncon1)c1cc[c]c2c1CCS2 + [H]	113.6
C-H	CC(C)(C)CC(c1ncon1)c1cccc2c1[CH]CS2 + [H]	85.5
C-H	CC(C)(C)CC(c1ncon1)c1cccc2c1C[CH]S2 + [H]	90.7

**N#Cc1cnccc1Br**

bond	radicals formed	bond dissociation enthalpy (kcal/mol)
C-C	[C]#N + Brc1[c]cncc1	132.2
C-Br	N#Cc1[c]ccnc1 + [Br]	81.1
C-H	N#Cc1[c]nccc1Br + [H]	108.7
C-H	N#Cc1cn[c]cc1Br + [H]	108.3
C-H	N#Cc1cnc[c]c1Br + [H]	115.0